Geometry (calculated, gas phase, Å, at the energy minimum)

16
C7H5F3O
C 0.413 -0.366 -0.772
C -0.580 0.055 -1.848
C -0.277 -1.320 0.210
H -1.201 -1.437 2.176
F -1.066 -0.982 -2.518
H -0.286 0.704 2.975
H 1.208 2.081 1.546
C -0.596 -0.804 1.544
H 1.172 -0.948 -1.297
C 0.772 1.187 1.124
O -0.527 -2.461 -0.123
F -1.615 0.722 -1.325
C -0.082 0.364 1.970
C 1.018 0.858 -0.149
H 1.638 1.480 -0.778
F 0.009 0.867 -2.736

Structure: O=C1C=CC=C[C@@H]1C(F)(F)F

19
C7H10O2
C 0.038 0.435 -1.002
H 4.328 -1.043 -0.116
H -3.250 -0.000 1.186
H -0.689 0.042 -1.718
H -1.897 1.069 1.638
O -0.090 2.590 0.063
H 0.260 0.363 1.132
H 0.286 -2.249 -0.441
C 0.674 -1.601 0.347
O -1.444 -0.664 0.592
H -0.143 2.430 -1.934
C -0.084 1.933 -0.949
H 0.482 -2.099 1.296
C -2.305 0.424 0.858
C 3.287 -1.205 0.012
C 2.108 -1.403 0.169
C -0.105 -0.289 0.332
H 1.026 0.237 -1.432
H -2.482 1.029 -0.034

Structure: C#CC[C@@H](CC=O)OC

26
C11H12O2S
C -0.007 -1.325 -2.189
O 1.497 -0.794 0.797
H 1.707 -2.628 -1.552
H -1.983 0.645 -2.600
S 0.076 -0.093 -3.525
C -0.383 1.492 3.708
H -1.303 -0.367 -0.435
C 0.077 0.214 4.002
C 0.391 1.255 1.433
H -1.841 1.008 -4.339
C -0.396 -0.792 -0.832
H 1.054 -1.550 3.219
H 0.530 1.643 0.433
C -0.223 2.009 2.426
H 2.209 -0.990 -2.076
C 0.833 -0.024 1.745
H -2.232 -0.653 -3.819
H -0.861 2.085 4.475
C 0.688 -0.555 3.016
C -1.685 0.255 -3.571
C 0.846 -0.988 -0.360
O 0.727 1.113 -2.958
H -0.532 -2.197 -2.582
H -0.570 3.006 2.196
C 1.422 -1.580 -1.609
H -0.041 -0.191 4.997

Structure: C[S@@](=O)[C@@H]1C=C(Oc2ccccc2)C1

26
C11H12O2S
H -0.753 -1.763 -3.112
C -1.298 -1.951 -2.199
H 2.982 0.910 0.527
C 1.018 -0.151 0.428
C -2.690 -2.367 0.178
C 1.145 1.761 -0.501
H -3.234 -2.524 1.098
C 2.675 3.267 1.959
C -1.978 -1.187 -0.003
H 1.758 1.998 -1.369
H 0.933 -1.108 0.914
H -2.035 -3.874 -2.786
H -1.955 -0.419 0.757
H 3.707 2.958 1.805
H 0.559 2.621 -0.183
H 2.284 3.785 1.085
H 2.604 3.908 2.833
C -2.019 -3.126 -2.007
C 1.907 1.048 0.662
C -2.712 -3.337 -0.821
C 0.374 0.478 -0.568
H -3.271 -4.250 -0.675
S 1.654 1.824 2.283
O -0.614 0.194 -1.431
C -1.289 -0.998 -1.194
O 0.250 2.301 2.322

Structure: C[S@@](=O)[C@H]1C=C(Oc2ccccc2)C1

50
C15H27N3O5
H 1.980 -0.318 -0.899
H -3.410 2.586 0.357
H 0.708 -3.649 1.125
H 0.832 1.486 2.620
H 0.739 -2.184 2.098
H 3.138 1.013 2.284
H -2.744 0.377 -1.614
C -2.539 2.524 -2.003
H 1.154 1.464 0.235
H 2.731 -0.548 3.015
H 0.382 -0.206 2.645
C 1.020 0.525 2.152
C 0.740 0.540 0.652
H 1.021 -3.640 -1.045
H -0.815 3.800 -1.875
H -4.261 1.271 -1.588
N 1.076 -1.905 0.047
C -1.562 1.654 0.563
O -1.645 1.728 1.971
H -3.299 -0.222 1.025
H 3.360 -3.867 -1.151
C 1.523 -2.674 -1.104
C -1.123 2.824 -1.499
N -1.061 2.881 -0.028
O 2.810 -0.514 0.954
H -0.749 -1.465 0.365
H 2.262 -2.886 1.531
H -3.512 2.084 2.762
C 3.046 -2.835 -1.286
H 4.178 -1.812 -2.869
H -0.429 2.088 -1.923
O 2.212 -1.393 -2.890
C 1.668 -0.560 0.114
H -0.116 3.078 0.274
H -2.838 0.462 3.110
C 1.218 -2.697 1.269
N -3.632 0.723 1.179
H 3.140 -3.153 -3.441
C -3.206 1.320 -1.315
C 3.246 -2.349 -2.710
H -3.161 3.402 -1.816
O -1.323 -0.752 0.694
O 1.059 -2.087 -2.317
H -2.497 2.379 -3.083
H -0.678 0.347 -0.909
C -0.709 0.422 0.183
H 3.573 -2.207 -0.571
C -3.038 1.575 0.160
C -2.963 1.235 2.355
C 2.496 0.136 2.199

Structure: CN([C@@H]1CCOO1)[C@@H]1OCC[C@@H]1[C@@H](O)[C@@]12NCCC[C@H]1NCO2

50
C15H27N3O5
C 4.179 -1.545 0.275
C -4.028 0.442 0.866
H 5.115 -1.076 0.575
C 0.427 -2.221 -1.064
H -2.654 0.186 -0.806
C -2.767 -0.167 0.216
H 4.280 -2.608 0.496
H -4.499 1.157 0.197
C 1.705 -0.991 0.356
H -5.422 -0.769 2.063
H 2.060 -2.932 -0.142
C -0.811 1.216 0.494
N -1.506 0.032 0.887
H -1.866 4.153 -0.303
H -0.486 -0.289 2.670
H 1.348 1.353 -2.235
H -3.772 0.959 1.785
C 1.762 -0.328 -1.050
H -2.025 -1.138 2.528
H -1.731 2.515 -2.071
H -0.813 0.441 -1.546
O -3.069 -1.559 0.086
O 1.047 -1.223 -1.901
H 0.055 1.325 1.150
H -1.997 0.603 2.892
H -5.591 -0.967 0.294
C -0.340 1.243 -0.983
H -0.202 3.798 0.221
H -0.562 -1.878 -0.761
H 3.245 0.118 1.293
C 1.161 1.078 -1.186
O 1.841 1.983 -0.330
H 4.912 -1.230 -1.742
C -1.117 3.372 -0.199
H -0.069 3.119 -2.099
C -0.817 2.619 -1.487
O -3.964 -1.854 1.201
H 3.489 -2.255 -1.663
C -1.515 -0.200 2.324
N 1.257 -2.364 0.101
H 0.933 -0.504 0.943
H 2.777 1.789 -0.460
H 0.355 -3.143 -1.634
C -4.892 -0.784 1.113
H 2.933 -1.431 2.051
H 3.142 0.042 -2.464
N 3.143 -0.178 -1.474
C 3.031 -0.930 1.088
C 3.960 -1.364 -1.232
O -1.642 2.378 0.666

Structure: CN([C@@H]1CCOO1)[C@@H]1OCC[C@H]1[C@@H](O)[C@@]12NCCC[C@@H]1NCO2